# Proton affinities (computed, gas phase, 298.15 K, from a machine-learned potential, ±0.02 eV)

## CS(=O)(=O)CCCCCBr

ion formed	atom	proton affinity (eV)
CS(=O)(=[OH+])CCCCCBr	O	8.577

## CS(=O)(=O)CCCCCC#N

ion formed	atom	proton affinity (eV)
CS(=O)(=[OH+])CCCCCC#N	O	9.152
CS(=O)(=O)CCCCCC#[NH+]	N	8.540

## CS(=O)(=O)CCCCCC1CC1

ion formed	atom	proton affinity (eV)
CS(=O)(=[OH+])CCCCCC1CC1	O	8.525

## CS(=O)(=O)CCCCCC=O

ion formed	atom	proton affinity (eV)
CS(=O)(=[OH+])CCCCCC=O	O	9.326
CS(=O)(=O)CCCCCC=[OH+]	O	9.255

## CS(=O)(=O)CCCCCCO

ion formed	atom	proton affinity (eV)
CS(=O)(=O)CCCCCC[OH2+]	O	9.385

## CS(=O)(=O)CCCCCCc1ccccc1

ion formed	atom	proton affinity (eV)
CS(=O)(=[OH+])CCCCCCc1ccccc1	O	8.748

## CS(=O)(=O)CCCCCF

ion formed	atom	proton affinity (eV)
CS(=O)(=[OH+])CCCCCF	O	8.827

## CSCCCCCBr

ion formed	atom	proton affinity (eV)
C[SH+]CCCCCBr	S	8.814

## CSCCCCCC#N

ion formed	atom	proton affinity (eV)
C[SH+]CCCCCC#N	S	8.708
CSCCCCCC#[NH+]	N	8.372

## CSCCCCCC(C)=O

ion formed	atom	proton affinity (eV)
C[SH+]CCCCCC(C)=O	S	9.435
CSCCCCCC(C)=[OH+]	O	8.806

## CSCCCCCC(F)(F)F

ion formed	atom	proton affinity (eV)
C[SH+]CCCCCC(F)(F)F	S	8.724

## CSCCCCCC1CC1

ion formed	atom	proton affinity (eV)
C[SH+]CCCCCC1CC1	S	8.873